Bonds broken and formed (computed, gas phase, 298.15 K, bond dissociation enthalpies in kJ/mol, ±2 kJ/mol)

CN(CCCO)[N+](=O)[O-] + hydrogen fluoride (F) → CN(CF)[N+](=O)[O-] + ethanol (CCO): ΔH 48 kJ/mol
  broken: C-C in CN(CCCO)[N+](=O)[O-] 354, F-H in hydrogen fluoride (F) 570
  formed: C-F in CN(CF)[N+](=O)[O-] 450, C-H in ethanol (CCO) 426